## Geometry, calculated (isolated molecules, Å, at the energy minimum)

19
C6H11BrS
H -2.0044 1.2522 1.8880
C 0.4869 0.7087 0.4249
H 1.7830 0.3255 -2.1987
H 2.5962 1.0233 -0.0496
Br 0.0372 2.3854 -0.4737
H 2.2589 -1.2496 -1.5880
C 1.5981 -0.4034 -1.4127
H -3.5256 0.3496 1.8307
S -2.1948 -0.1805 -0.0436
C -2.4516 0.2828 1.6763
H -0.4447 -0.2651 -2.1708
C -0.4188 -0.4375 -0.0207
H -0.2102 -1.2524 0.6814
H 2.1911 -0.5319 0.6751
C 1.8551 0.2284 -0.0344
H 0.4222 0.9350 1.4841
H -0.0390 -1.8786 -1.6030
C 0.1073 -0.8180 -1.4115
H -2.0467 -0.4738 2.3464

Structure: CS[C@H]1CCC[C@H]1Br

27
C7H10F3N3O3S
C 2.0150 1.7358 -1.4537
O 1.1671 0.4671 1.0191
H -0.1203 1.8754 -1.6786
H 2.2152 1.7191 -2.5237
H -0.7307 -3.2038 2.2740
C -1.4508 -1.4790 -0.1120
H 1.0553 -0.9047 -1.1639
O -1.2427 -1.8977 -2.6564
F 1.2446 1.6314 2.9127
N -1.1685 -2.6038 1.5966
C 0.6019 1.2394 -1.1631
H 2.1421 2.7585 -1.1007
F -0.2242 0.0808 2.7128
H 2.7547 1.1103 -0.9566
C 1.0124 0.4432 2.3445
C 0.4465 -0.1789 -1.7044
H 0.7262 -0.2170 -2.7582
F 1.8640 -0.4329 2.8497
O -2.1421 0.2688 -1.8283
S -1.2124 -0.8185 -1.7202
H -0.7546 1.0644 0.5206
H -3.4383 -0.7183 0.6017
N -0.5780 -2.3102 0.4579
N -2.3455 -2.0446 1.8261
C 0.2749 1.3517 0.3119
C -2.5514 -1.3090 0.7360
H 0.4395 2.3724 0.6562

Structure: C[C@H](COC(F)(F)F)CS(=O)(=O)c1cn[nH]n1

26
C11H12ClNO
C 3.1532 -2.5404 -0.4853
H 3.7466 -2.4638 0.4239
H 0.7631 -2.6173 -1.7846
C -1.0086 1.5360 -0.6476
H -0.5971 2.5395 -0.7509
C 2.0787 -1.4910 -0.5183
H -0.9753 -0.8821 -1.8754
C -1.1342 1.9805 1.7828
H -3.0185 -0.1702 -0.0472
C 1.2550 0.7030 0.1067
C 0.9074 -1.6885 -1.2480
H -1.7255 -0.5470 1.1241
H -3.5634 2.4563 1.0420
O -2.9246 2.4887 0.3202
C -0.0764 -0.7081 -1.2968
H 3.1364 -0.1045 0.7289
N -0.5179 2.3343 2.6947
C -2.4976 0.1629 0.8462
C 0.0800 0.4989 -0.6160
C 2.2355 -0.2808 0.1556
H 3.8296 -2.4290 -1.3335
H 2.7257 -3.5403 -0.5324
H -1.6726 1.3656 -1.4952
Cl -3.6897 0.2165 2.1686
H 1.4034 1.6313 0.6422
C -1.9132 1.5497 0.5951

Structure: Cc1ccc(C[C@](O)(C#N)CCl)cc1

25
C6H13F3OSSi
H 1.2599 0.5634 -0.6132
H -1.2710 -2.4200 1.0284
S -0.9944 1.3219 -0.3096
H -1.0235 3.5290 0.4930
H -0.6818 -2.1973 -3.2223
Si -0.0632 -1.5120 -0.9308
C -1.5101 -2.2566 -0.0233
C 0.3639 0.1514 -0.1430
C -0.3583 2.6809 0.6416
H 0.3376 -0.7590 -3.2572
H -2.3813 -1.6026 -0.0683
H 0.5670 -0.0010 0.9187
H -1.3689 -0.6193 -2.8398
C 0.3904 3.1361 2.8125
H -1.7876 -3.2185 -0.4565
H 1.2678 -3.5776 -1.2065
F 0.0057 4.4151 2.7241
H 0.6523 2.9295 0.3226
C 1.4459 -2.5963 -0.7644
F 1.6931 3.1105 2.4989
C -0.4829 -1.2453 -2.7279
H 2.3082 -2.1567 -1.2671
O -0.3405 2.3248 2.0398
H 1.7088 -2.7468 0.2834
F 0.2629 2.7466 4.0669

Structure: C[Si](C)(C)CSCOC(F)(F)F

33
C13H18N2
C -0.3377 -1.9965 2.9662
H 2.4928 -3.4712 0.7065
H 2.5103 -0.9418 0.0597
H -2.9455 1.3993 -1.5350
C 0.9820 0.3196 -0.7439
C -0.7077 1.2158 -3.1003
C -0.3423 0.8136 -0.6617
N 2.3634 -3.8624 1.6314
H -2.5565 2.9654 -2.2431
H 2.9473 -2.1317 2.6111
N -1.2431 -1.1504 2.3610
C 1.4888 -0.5965 0.1560
H -1.0360 1.9375 -3.8501
H -2.3968 2.7307 -0.5043
H -0.0042 3.5387 -0.6377
C -2.2655 2.2495 -1.4741
H -0.2622 3.8116 -2.3672
H 1.9813 -3.2257 3.5739
C 0.0634 3.0809 -1.6249
C -0.8160 1.8273 -1.6990
H 0.3168 0.9302 -3.3340
H -2.1751 -0.9732 2.6815
H -0.6104 -2.5522 3.8475
H -1.3326 0.3260 -3.1816
H 1.6243 0.6728 -1.5390
H 1.5532 -4.4652 1.5595
C 2.0723 -2.7828 2.5818
C 0.6665 -1.0589 1.1931
H -2.1792 0.7162 0.4642
C 0.8483 -1.9766 2.2851
C -1.1625 0.3648 0.3625
C -0.6473 -0.5622 1.2719
H 1.1096 2.8476 -1.8169

Structure: CC(C)(C)c1ccc2c(CN)c[nH]c2c1

43
C16H24F2Si
H 1.9490 -0.3494 -5.3431
H 0.2976 -0.1965 -4.7347
H -2.5589 1.6555 2.9254
C -0.1174 -1.9595 -0.9766
H -2.6773 -0.5920 1.8012
C -1.7928 -0.4196 4.4296
C 0.6420 0.3008 -1.0712
C -0.1348 0.6410 0.0383
C -0.1493 2.0784 0.5020
H -0.7346 2.6645 -0.2161
H 4.1870 -1.4145 -3.4879
H 1.6201 -3.8515 -2.9118
C -1.0155 -0.6122 3.1348
H 0.8617 2.4841 0.4762
H -1.7685 4.1447 1.4539
H -1.4922 -2.4066 0.6037
C -1.7278 -0.0554 1.8917
H 3.8058 -1.9246 -1.8411
H 1.2356 1.0862 -1.5305
C -0.9078 -0.3466 0.6561
H 3.7680 -0.2149 -2.2647
C -0.7592 2.2595 1.8871
H -0.1365 -2.9732 -1.3562
C -0.8872 -1.6409 0.1322
C 3.5427 -1.2182 -2.6292
C 0.6750 -0.9893 -1.6047
F -1.5062 3.8969 3.4087
Si 1.7401 -1.3749 -3.0958
H -2.8111 -0.7986 4.3313
H -0.0473 1.9447 2.6541
C 1.3826 -3.1127 -3.6783
H -1.8533 0.6300 4.7145
H 1.5639 0.8695 -4.1315
C -2.0372 1.4362 1.9955
C -1.0389 3.7154 2.1429
H -0.8414 -1.6768 2.9671
H 1.9815 -3.3472 -4.5597
C 1.3499 -0.1509 -4.4529
H -0.0248 -0.1600 3.2210
H -2.7052 1.7187 1.1755
F 0.1056 4.4465 2.0423
H 0.3325 -3.2324 -3.9488
H -1.3153 -0.9540 5.2494

Structure: CC[C@H]1C[C@H](C(F)F)Cc2cc([Si](C)(C)C)ccc21